## Tautomers (calculated, gas phase, 298.15 K, ±0.013 to 0.03 eV)

tautomer A: tautomer B; ΔH (A to B) (eV); ΔG (A to B) (eV); B at equilibrium (%)
COC(=O)C1CC1c1ccc(F)cc1: COC(O)=C1CC1c1ccc(F)cc1; 1.629; 1.616; <1
COC1CC1C(C)=O: C=C(O)C1CC1OC; 0.589; 0.649; <1
COC1CC1C(C)=O: COC1CC1=C(C)O; 1.017; 1.008; <1
COC1CC1OC(C)=O: C=C(O)OC1CC1OC; 1.102; 1.129; <1
COCC1CC1C(=O)O: COCC1CC1=C(O)O; 1.517; 1.527; <1
CSC1CC1C=O: CSC1CC1=CO; 0.906; 0.888; <1
N#CCC1CC1C(=O)O: N#CCC1CC1=C(O)O; 1.567; 1.556; <1
NC(=O)C1CC1: NC(O)=C1CC1; 1.566; 1.559; <1
NC(=O)C1CC1: N=C(O)C1CC1; 0.584; 0.611; <1
NC(=O)C1CC1C(=O)O: N=C(O)C1CC1C(=O)O; 0.623; 0.656; <1
NC(=O)C1CC1C(=O)O: NC(O)=C1CC1=C(O)O; 3.065; 3.001; <1
NC(=O)C1CC1C(=O)O: NC(O)=C1CC1C(=O)O; 1.602; 1.599; <1
NC(=O)C1CC1C(=O)O: N=C(O)C1CC1=C(O)O; 2.214; 2.241; <1